## Vibrations (calculated, gas phase, harmonic)

### NC/C=C\C=N\Cc1ccccc1, C11H14N2

Vibrational wavenumbers, cm⁻¹: 16, 21, 47, 61, 141, 162, 182, 249, 269, 309, 324, 386, 410, 455, 492, 535, 602, 628, 647, 710, 753, 777, 831, 844, 860, 913, 922, 966, 988, 1003, 1007, 1018, 1021, 1032, 1048, 1056, 1090, 1107, 1166, 1172, 1186, 1197, 1230, 1242, 1259, 1316, 1322, 1349, 1361, 1384, 1412, 1453, 1488, 1491, 1512, 1533, 1634, 1654, 1658, 1666, 1708, 2982, 3018, 3038, 3050, 3062, 3163, 3170, 3182, 3187, 3191, 3200, 3208, 3507, 3596
Zero-point energy: 603.1 kJ/mol
Entropy at 298.15 K (vibrations below 60 cm^-1 counted as 60): 473.0 J/(mol K)
Rotational constants (GHz): 2.283, 0.259, 0.250

### CC(C)(C)[C@@H]1CN[C@@H](S(N)(=O)=O)[C@@H]2C[C@@](C)([Si](C)(C)C)CCC[C@H]21, C18H38N2O2SSi

Vibrational wavenumbers, cm⁻¹: 32, 39, 50, 68, 73, 82, 107, 116, 137, 150, 158, 167, 170, 182, 192, 198, 203, 208, 222, 232, 244, 256, 259, 272, 277, 285, 299, 302, 318, 327, 336, 350, 358, 371, 373, 390, 394, 403, 417, 427, 448, 463, 485, 504, 534, 551, 559, 577, 632, 668, 677, 683, 694, 696, 698, 725, 744, 761, 769, 788, 808, 839, 857, 862, 863, 871, 880, 889, 904, 913, 929, 945, 950, 958, 963, 982, 1008, 1018, 1034, 1044, 1055, 1082, 1092, 1102, 1105, 1110, 1120, 1144, 1166, 1174, 1192, 1200, 1207, 1221, 1233, 1253, 1257, 1262, 1277, 1285, 1289, 1295, 1298, 1298, 1321, 1332, 1348, 1352, 1366, 1372, 1372, 1383, 1386, 1392, 1394, 1397, 1400, 1405, 1410, 1429, 1431, 1459, 1461, 1465, 1470, 1472, 1480, 1483, 1486, 1488, 1491, 1495, 1497, 1502, 1506, 1509, 1517, 1518, 1520, 1526, 1535, 1567, 2992, 2999, 3013, 3013, 3020, 3021, 3024, 3025, 3025, 3026, 3028, 3032, 3034, 3041, 3047, 3060, 3079, 3082, 3086, 3094, 3097, 3099, 3099, 3102, 3103, 3103, 3104, 3105, 3111, 3113, 3114, 3115, 3117, 3123, 3124, 3526, 3594, 3643
Zero-point energy: 1449.9 kJ/mol
Entropy at 298.15 K (vibrations below 60 cm^-1 counted as 60): 741.0 J/(mol K)
Rotational constants (GHz): 0.271, 0.164, 0.116

### CC(C)(C)[C@@H]1CN[C@@H](S(N)(=O)=O)[C@@H]2C[C@](C)([Si](C)(C)C)CCC[C@@H]21, C18H38N2O2SSi

Vibrational wavenumbers, cm⁻¹: 35, 38, 44, 45, 60, 68, 88, 112, 128, 141, 149, 156, 164, 178, 185, 190, 195, 199, 217, 224, 230, 236, 243, 250, 255, 264, 277, 282, 296, 306, 322, 329, 351, 355, 359, 363, 394, 401, 416, 419, 444, 467, 495, 498, 521, 544, 600, 619, 631, 657, 680, 682, 694, 695, 699, 735, 758, 759, 766, 772, 819, 836, 856, 860, 867, 875, 887, 892, 926, 928, 947, 949, 950, 960, 963, 991, 1003, 1013, 1030, 1048, 1051, 1074, 1080, 1088, 1095, 1111, 1129, 1150, 1172, 1181, 1199, 1219, 1231, 1234, 1243, 1258, 1268, 1273, 1284, 1286, 1286, 1293, 1294, 1306, 1324, 1336, 1343, 1352, 1368, 1375, 1381, 1387, 1390, 1396, 1398, 1402, 1407, 1413, 1423, 1429, 1438, 1458, 1461, 1461, 1468, 1471, 1477, 1481, 1485, 1488, 1492, 1495, 1497, 1503, 1508, 1512, 1514, 1516, 1524, 1529, 1534, 1590, 2995, 2998, 3011, 3019, 3022, 3023, 3024, 3026, 3026, 3027, 3029, 3032, 3041, 3044, 3046, 3050, 3051, 3063, 3065, 3077, 3089, 3094, 3097, 3102, 3103, 3104, 3105, 3106, 3107, 3108, 3112, 3112, 3113, 3114, 3126, 3527, 3554, 3639
Zero-point energy: 1448.0 kJ/mol
Entropy at 298.15 K (vibrations below 60 cm^-1 counted as 60): 758.2 J/(mol K)
Rotational constants (GHz): 0.282, 0.150, 0.114

### CC(C)(C)[C@@H]1CN[C@@H](S(N)(=O)=O)[C@@H]2C[C@](C)([Si](C)(C)C)CCC[C@H]21, C18H38N2O2SSi

Vibrational wavenumbers, cm⁻¹: 32, 44, 52, 56, 71, 89, 101, 110, 129, 150, 156, 161, 174, 180, 185, 198, 206, 224, 226, 227, 235, 251, 254, 265, 278, 286, 299, 313, 327, 333, 345, 354, 367, 371, 383, 385, 405, 416, 430, 445, 446, 458, 480, 500, 520, 557, 571, 579, 628, 658, 677, 680, 695, 698, 702, 740, 752, 761, 765, 801, 826, 847, 855, 859, 862, 871, 872, 884, 904, 922, 931, 945, 950, 958, 979, 995, 1005, 1018, 1023, 1038, 1060, 1077, 1090, 1097, 1106, 1114, 1128, 1141, 1156, 1174, 1194, 1197, 1206, 1211, 1229, 1249, 1258, 1263, 1278, 1284, 1285, 1288, 1295, 1296, 1315, 1332, 1336, 1351, 1369, 1370, 1373, 1385, 1385, 1392, 1395, 1398, 1399, 1405, 1413, 1418, 1431, 1458, 1460, 1461, 1469, 1471, 1477, 1483, 1487, 1488, 1492, 1494, 1497, 1504, 1506, 1509, 1510, 1518, 1522, 1526, 1536, 1595, 2981, 2988, 2996, 3016, 3019, 3020, 3023, 3025, 3026, 3027, 3028, 3031, 3033, 3048, 3050, 3066, 3074, 3078, 3080, 3086, 3093, 3096, 3098, 3102, 3103, 3105, 3107, 3109, 3111, 3112, 3112, 3114, 3116, 3126, 3137, 3516, 3582, 3633
Zero-point energy: 1449.8 kJ/mol
Entropy at 298.15 K (vibrations below 60 cm^-1 counted as 60): 742.0 J/(mol K)
Rotational constants (GHz): 0.284, 0.155, 0.115